Calculated conformers (gas phase, atoms numbered as in the SMILES, hydrogens last, ±0.4 kJ/mol)

O[C@@H](C[C@@H](F)[C@@H]1CCNC1)[C@@H]1Cc2c1cnc1cncnc21

conformer: shape | relative energy (kJ/mol)
- 1: H23-O1-C2-C3 76°; O1-C2-C3-C4 -90°; C2-C3-C4-F5 -67°; C3-C4-C6-C7 52°; O1-C2-C11-C12 162°; hydrogen bond O1-H···N9 1.81 Å | 0.00
- 2: H23-O1-C2-C3 62°; O1-C2-C3-C4 -96°; C2-C3-C4-F5 -59°; C3-C4-C6-C7 56°; O1-C2-C11-C12 -73°; hydrogen bond O1-H···N9 1.82 Å | 7.74
- 3: H23-O1-C2-C3 51°; O1-C2-C3-C4 -78°; C2-C3-C4-F5 54°; C3-C4-C6-C7 -62°; O1-C2-C11-C12 -75° | 10.87
- 4: H23-O1-C2-C3 47°; O1-C2-C3-C4 -73°; C2-C3-C4-F5 56°; C3-C4-C6-C7 -68°; O1-C2-C11-C12 46° | 12.09
- 5: H23-O1-C2-C3 47°; O1-C2-C3-C4 -73°; C2-C3-C4-F5 57°; C3-C4-C6-C7 -175°; O1-C2-C11-C12 46° | 12.59

O[C@@H](C[C@@H](F)[C@@H]1CCNC1)[C@H]1Cc2c1cnc1cncnc21

- 1: H23-O1-C2-C3 44°; O1-C2-C3-C4 -71°; C2-C3-C4-F5 61°; C3-C4-C6-C7 69°; O1-C2-C11-C12 68° | 0.00
- 2: H23-O1-C2-C3 48°; O1-C2-C3-C4 -77°; C2-C3-C4-F5 57°; C3-C4-C6-C7 -172°; O1-C2-C11-C12 179° | 0.69
- 3: H23-O1-C2-C3 47°; O1-C2-C3-C4 -73°; C2-C3-C4-F5 57°; C3-C4-C6-C7 180°; O1-C2-C11-C12 67° | 2.10
- 4: H23-O1-C2-C3 50°; O1-C2-C3-C4 -77°; C2-C3-C4-F5 55°; C3-C4-C6-C7 -69°; O1-C2-C11-C12 -180° | 3.26
- 5: H23-O1-C2-C3 69°; O1-C2-C3-C4 64°; C2-C3-C4-F5 76°; C3-C4-C6-C7 -58°; O1-C2-C11-C12 75° | 5.45